# Bonds broken and formed, calculated (gas phase, 298.15 K, bond dissociation enthalpies in kJ/mol, ±2 kJ/mol)

CC(CCc1ccccc1)C1CC1 + [H][H] -> C + c1ccc(CCCC2CC2)cc1
Broken: C-C in CC(CCc1ccccc1)C1CC1 361, H-H in [H][H] 435
Formed: C-H in C 438, C-H in c1ccc(CCCC2CC2)cc1 404
ΔH = 796 - 842 = -46 kJ/mol

CC(CCc1ccccc1)O[N+](=O)[O-] + O -> Oc1ccccc1 + CCC(C)O[N+](=O)[O-]
Broken: C-C in CC(CCc1ccccc1)O[N+](=O)[O-] 435, O-H in O 496
Formed: C-O in Oc1ccccc1 466, C-H in CCC(C)O[N+](=O)[O-] 427
ΔH = 931 - 893 = 38 kJ/mol

CC(CCc1ccccc1)[N+](=O)[O-] + OO -> Oc1ccccc1 + CC(CCO)[N+](=O)[O-]
Broken: C-C in CC(CCc1ccccc1)[N+](=O)[O-] 435, O-O in OO 210
Formed: C-O in Oc1ccccc1 466, C-O in CC(CCO)[N+](=O)[O-] 397
ΔH = 645 - 863 = -218 kJ/mol

CC(CCl)C(C)(C)C + BrBr -> CC(Br)CCl + CC(C)(C)Br
Broken: C-C in CC(CCl)C(C)(C)C 340, Br-Br in BrBr 192
Formed: C-Br in CC(Br)CCl 290, C-Br in CC(C)(C)Br 297
ΔH = 532 - 587 = -55 kJ/mol

CC(CCl)OS(=O)(=O)O + C -> COS(=O)(=O)O + CCCCl
Broken: O-C in CC(CCl)OS(=O)(=O)O 376, C-H in C 438
Formed: O-C in COS(=O)(=O)O 370, C-H in CCCCl 409
ΔH = 814 - 779 = 35 kJ/mol

CC(CCl)S(C)(=O)=O + Br -> CBr + CS(=O)(=O)CCCl
Broken: C-C in CC(CCl)S(C)(=O)=O 378, Br-H in Br 365
Formed: C-Br in CBr 294, C-H in CS(=O)(=O)CCCl 419
ΔH = 743 - 713 = 30 kJ/mol